# Proton affinities (calculated, isolated molecules, 298.15 K, machine-learned potential, ±1.9 kJ/mol)

## 2-methylthiofuran (CSc1ccco1)

ion formed,atom,proton affinity (kJ/mol)
C[SH+]c1ccco1,S,820

## Cc1ccc(N(C)C)o1

ion formed,atom,proton affinity (kJ/mol)
Cc1ccc([NH+](C)C)o1,N,921

## Cc1ccc(P(C)C)o1

ion formed,atom,proton affinity (kJ/mol)
Cc1ccc([PH+](C)C)o1,P,952

## Fc1ccc(S)o1

ion formed,atom,proton affinity (kJ/mol)
Fc1ccc([SH2+])o1,S,751

## N#Cc1ccc(Br)o1

ion formed,atom,proton affinity (kJ/mol)
[NH+]#Cc1ccc(Br)o1,N,790